Bond strengths, calculated (gas phase, 298.15 K, ±2 kJ/mol):

Oc1ccc2ccccc2c1C(F)(F)F

{"bond": "C-F", "radicals_formed": "Oc1ccc2ccccc2c1[C](F)F + [F] (fluorine atom)", "bond_dissociation_enthalpy_kj_per_mol": 498.8}
{"bond": "C-H", "radicals_formed": "Oc1[c]cc2ccccc2c1C(F)(F)F + [H] (hydrogen atom)", "bond_dissociation_enthalpy_kj_per_mol": 482.5}
{"bond": "C-H", "radicals_formed": "Oc1ccc2c[c]ccc2c1C(F)(F)F + [H] (hydrogen atom)", "bond_dissociation_enthalpy_kj_per_mol": 474.4}
{"bond": "C-H", "radicals_formed": "Oc1c[c]c2ccccc2c1C(F)(F)F + [H] (hydrogen atom)", "bond_dissociation_enthalpy_kj_per_mol": 474.3}
{"bond": "C-H", "radicals_formed": "Oc1ccc2[c]cccc2c1C(F)(F)F + [H] (hydrogen atom)", "bond_dissociation_enthalpy_kj_per_mol": 474.0}
{"bond": "C-H", "radicals_formed": "Oc1ccc2cc[c]cc2c1C(F)(F)F + [H] (hydrogen atom)", "bond_dissociation_enthalpy_kj_per_mol": 472.1}
{"bond": "C-H", "radicals_formed": "Oc1ccc2ccc[c]c2c1C(F)(F)F + [H] (hydrogen atom)", "bond_dissociation_enthalpy_kj_per_mol": 470.5}
{"bond": "C-O", "radicals_formed": "[OH] (hydroxyl radical) + FC(F)(F)c1[c]ccc2ccccc12", "bond_dissociation_enthalpy_kj_per_mol": 465.1}
{"bond": "C-C", "radicals_formed": "Oc1[c]c2ccccc2cc1 + F[C](F)F", "bond_dissociation_enthalpy_kj_per_mol": 455.9}
{"bond": "O-H", "radicals_formed": "[O]c1ccc2ccccc2c1C(F)(F)F + [H] (hydrogen atom)", "bond_dissociation_enthalpy_kj_per_mol": 379.8}

C=CCN(C)C(=O)CC(=O)O

{"bond": "O-H", "radicals_formed": "C=CCN(C)C(=O)CC([O])=O + [H] (hydrogen atom)", "bond_dissociation_enthalpy_kj_per_mol": 470.4}
{"bond": "C-H", "radicals_formed": "[CH]=CCN(C)C(=O)CC(=O)O + [H] (hydrogen atom)", "bond_dissociation_enthalpy_kj_per_mol": 468.0}
{"bond": "C-O", "radicals_formed": "C=CCN(C)C(=O)C[C]=O + [OH] (hydroxyl radical)", "bond_dissociation_enthalpy_kj_per_mol": 466.4}
{"bond": "C-H", "radicals_formed": "C=[C]CN(C)C(=O)CC(=O)O + [H] (hydrogen atom)", "bond_dissociation_enthalpy_kj_per_mol": 458.2}
{"bond": "C-N", "radicals_formed": "C=CC[N]C + O=[C]CC(=O)O", "bond_dissociation_enthalpy_kj_per_mol": 400.1}
{"bond": "C-H", "radicals_formed": "[CH2]N(CC=C)C(=O)CC(=O)O + [H] (hydrogen atom)", "bond_dissociation_enthalpy_kj_per_mol": 394.1}
{"bond": "C-C", "radicals_formed": "[CH]=C (vinyl radical) + [CH2]N(C)C(=O)CC(=O)O", "bond_dissociation_enthalpy_kj_per_mol": 393.1}
{"bond": "C-N", "radicals_formed": "C=CC[N]C(=O)CC(=O)O + [CH3] (methyl radical)", "bond_dissociation_enthalpy_kj_per_mol": 390.8}
{"bond": "C-H", "radicals_formed": "C=CCN(C)C(=O)[CH]C(=O)O + [H] (hydrogen atom)", "bond_dissociation_enthalpy_kj_per_mol": 389.5}
{"bond": "C-C", "radicals_formed": "[CH2]C(=O)N(C)CC=C + O=[C]O", "bond_dissociation_enthalpy_kj_per_mol": 378.5}
{"bond": "C-H", "radicals_formed": "C=C[CH]N(C)C(=O)CC(=O)O + [H] (hydrogen atom)", "bond_dissociation_enthalpy_kj_per_mol": 351.6}
{"bond": "C-C", "radicals_formed": "C=CCN(C)[C]=O + [CH2]C(=O)O", "bond_dissociation_enthalpy_kj_per_mol": 347.0}
{"bond": "C-N", "radicals_formed": "[CH2]C=C (allyl radical) + C[N]C(=O)CC(=O)O", "bond_dissociation_enthalpy_kj_per_mol": 323.6}

CSSCc1ccc(Cl)cc1

{"bond": "C-H", "radicals_formed": "CSSCc1c[c]c(Cl)cc1 + [H] (hydrogen atom)", "bond_dissociation_enthalpy_kj_per_mol": 478.9}
{"bond": "C-H", "radicals_formed": "CSSCc1[c]cc(Cl)cc1 + [H] (hydrogen atom)", "bond_dissociation_enthalpy_kj_per_mol": 473.9}
{"bond": "C-C", "radicals_formed": "[CH2]SSC + Clc1cc[c]cc1", "bond_dissociation_enthalpy_kj_per_mol": 416.5}
{"bond": "C-Cl", "radicals_formed": "CSSCc1cc[c]cc1 + [Cl] (chlorine atom)", "bond_dissociation_enthalpy_kj_per_mol": 406.1}
{"bond": "C-H", "radicals_formed": "[CH2]SSCc1ccc(Cl)cc1 + [H] (hydrogen atom)", "bond_dissociation_enthalpy_kj_per_mol": 402.5}
{"bond": "C-H", "radicals_formed": "CSS[CH]c1ccc(Cl)cc1 + [H] (hydrogen atom)", "bond_dissociation_enthalpy_kj_per_mol": 360.9}
{"bond": "S-S", "radicals_formed": "C[S] + [S]Cc1ccc(Cl)cc1", "bond_dissociation_enthalpy_kj_per_mol": 281.6}
{"bond": "C-S", "radicals_formed": "[CH3] (methyl radical) + [S]SCc1ccc(Cl)cc1", "bond_dissociation_enthalpy_kj_per_mol": 252.5}
{"bond": "C-S", "radicals_formed": "CS[S] + [CH2]c1ccc(Cl)cc1", "bond_dissociation_enthalpy_kj_per_mol": 201.8}

O=C(O)CC(=O)c1ccc(Cl)cc1

{"bond": "C-H", "radicals_formed": "O=C(O)CC(=O)c1c[c]c(Cl)cc1 + [H] (hydrogen atom)", "bond_dissociation_enthalpy_kj_per_mol": 480.8}
{"bond": "C-H", "radicals_formed": "O=C(O)CC(=O)c1[c]cc(Cl)cc1 + [H] (hydrogen atom)", "bond_dissociation_enthalpy_kj_per_mol": 469.9}
{"bond": "O-H", "radicals_formed": "[O]C(=O)CC(=O)c1ccc(Cl)cc1 + [H] (hydrogen atom)", "bond_dissociation_enthalpy_kj_per_mol": 463.0}
{"bond": "C-O", "radicals_formed": "O=[C]CC(=O)c1ccc(Cl)cc1 + [OH] (hydroxyl radical)", "bond_dissociation_enthalpy_kj_per_mol": 457.6}
{"bond": "C-C", "radicals_formed": "O=[C]CC(=O)O + Clc1cc[c]cc1", "bond_dissociation_enthalpy_kj_per_mol": 416.6}
{"bond": "C-Cl", "radicals_formed": "O=C(O)CC(=O)c1cc[c]cc1 + [Cl] (chlorine atom)", "bond_dissociation_enthalpy_kj_per_mol": 404.6}
{"bond": "C-H", "radicals_formed": "O=C(O)[CH]C(=O)c1ccc(Cl)cc1 + [H] (hydrogen atom)", "bond_dissociation_enthalpy_kj_per_mol": 382.3}
{"bond": "C-C", "radicals_formed": "O=[C]O + [CH2]C(=O)c1ccc(Cl)cc1", "bond_dissociation_enthalpy_kj_per_mol": 356.2}
{"bond": "C-C", "radicals_formed": "[CH2]C(=O)O + O=[C]c1ccc(Cl)cc1", "bond_dissociation_enthalpy_kj_per_mol": 328.4}

BrCOCc1ccccc1

{"bond": "C-H", "radicals_formed": "BrCOCc1[c]cccc1 + [H] (hydrogen atom)", "bond_dissociation_enthalpy_kj_per_mol": 474.4}
{"bond": "C-H", "radicals_formed": "BrCOCc1cc[c]cc1 + [H] (hydrogen atom)", "bond_dissociation_enthalpy_kj_per_mol": 472.3}
{"bond": "C-H", "radicals_formed": "BrCOCc1c[c]ccc1 + [H] (hydrogen atom)", "bond_dissociation_enthalpy_kj_per_mol": 472.2}
{"bond": "C-C", "radicals_formed": "[CH2]OCBr + [c]1ccccc1 (phenyl radical)", "bond_dissociation_enthalpy_kj_per_mol": 425.8}
{"bond": "C-H", "radicals_formed": "Br[CH]OCc1ccccc1 + [H] (hydrogen atom)", "bond_dissociation_enthalpy_kj_per_mol": 410.6}
{"bond": "C-O", "radicals_formed": "[CH2]Br + [O]Cc1ccccc1", "bond_dissociation_enthalpy_kj_per_mol": 368.2}
{"bond": "C-H", "radicals_formed": "BrCO[CH]c1ccccc1 + [H] (hydrogen atom)", "bond_dissociation_enthalpy_kj_per_mol": 361.1}
{"bond": "C-O", "radicals_formed": "[O]CBr + [CH2]c1ccccc1 (benzyl radical)", "bond_dissociation_enthalpy_kj_per_mol": 310.8}
{"bond": "C-Br", "radicals_formed": "[Br] (bromine atom) + [CH2]OCc1ccccc1", "bond_dissociation_enthalpy_kj_per_mol": 294.6}

COC(=O)c1nc(C=O)c[nH]1

{"bond": "C-H", "radicals_formed": "COC(=O)c1nc(C=O)[c][nH]1 + [H] (hydrogen atom)", "bond_dissociation_enthalpy_kj_per_mol": 509.8}
{"bond": "C-C", "radicals_formed": "CO[C]=O + O=Cc1c[nH][c]n1", "bond_dissociation_enthalpy_kj_per_mol": 468.4}
{"bond": "C-C", "radicals_formed": "COC(=O)c1n[c]c[nH]1 + [CH]=O (formyl radical)", "bond_dissociation_enthalpy_kj_per_mol": 437.8}
{"bond": "N-H", "radicals_formed": "COC(=O)C1=NC(C=O)=C[N]1 + [H] (hydrogen atom)", "bond_dissociation_enthalpy_kj_per_mol": 436.4}
{"bond": "C-O", "radicals_formed": "C[O] (methoxy radical) + O=[C]c1nc(C=O)c[nH]1", "bond_dissociation_enthalpy_kj_per_mol": 427.4}
{"bond": "C-H", "radicals_formed": "[CH2]OC(=O)c1nc(C=O)c[nH]1 + [H] (hydrogen atom)", "bond_dissociation_enthalpy_kj_per_mol": 417.0}
{"bond": "C-H", "radicals_formed": "COC(=O)c1nc([C]=O)c[nH]1 + [H] (hydrogen atom)", "bond_dissociation_enthalpy_kj_per_mol": 387.4}
{"bond": "C-O", "radicals_formed": "[CH3] (methyl radical) + [O]C(=O)c1nc(C=O)c[nH]1", "bond_dissociation_enthalpy_kj_per_mol": 380.5}

C=CCC1=CCCC1CCl

{"bond": "C-H", "radicals_formed": "C=CCC1=[C]CCC1CCl + [H] (hydrogen atom)", "bond_dissociation_enthalpy_kj_per_mol": 475.8}
{"bond": "C-H", "radicals_formed": "[CH]=CCC1=CCCC1CCl + [H] (hydrogen atom)", "bond_dissociation_enthalpy_kj_per_mol": 464.7}
{"bond": "C-H", "radicals_formed": "C=[C]CC1=CCCC1CCl + [H] (hydrogen atom)", "bond_dissociation_enthalpy_kj_per_mol": 450.8}
{"bond": "C-H", "radicals_formed": "C=CCC1=CC[CH]C1CCl + [H] (hydrogen atom)", "bond_dissociation_enthalpy_kj_per_mol": 408.2}
{"bond": "C-H", "radicals_formed": "C=CCC1=CCCC1[CH]Cl + [H] (hydrogen atom)", "bond_dissociation_enthalpy_kj_per_mol": 407.2}
{"bond": "C-C", "radicals_formed": "[CH2]C=C (allyl radical) + ClCC1[C]=CCC1", "bond_dissociation_enthalpy_kj_per_mol": 380.6}
{"bond": "C-C", "radicals_formed": "[CH]=C (vinyl radical) + [CH2]C1=CCCC1CCl", "bond_dissociation_enthalpy_kj_per_mol": 361.0}
{"bond": "C-Cl", "radicals_formed": "[CH2]C1CCC=C1CC=C + [Cl] (chlorine atom)", "bond_dissociation_enthalpy_kj_per_mol": 356.7}
{"bond": "C-H", "radicals_formed": "C=CCC1=C[CH]CC1CCl + [H] (hydrogen atom)", "bond_dissociation_enthalpy_kj_per_mol": 352.3}
{"bond": "C-H", "radicals_formed": "C=CCC1=CCC[C]1CCl + [H] (hydrogen atom)", "bond_dissociation_enthalpy_kj_per_mol": 346.4}
{"bond": "C-H", "radicals_formed": "C=C[CH]C1=CCCC1CCl + [H] (hydrogen atom)", "bond_dissociation_enthalpy_kj_per_mol": 322.8}
{"bond": "C-C", "radicals_formed": "C=CCC1=CCC[CH]1 + [CH2]Cl", "bond_dissociation_enthalpy_kj_per_mol": 312.1}

SN1CCC(c2ccccc2)CC1

{"bond": "C-H", "radicals_formed": "SN1CCC(c2cc[c]cc2)CC1 + [H] (hydrogen atom)", "bond_dissociation_enthalpy_kj_per_mol": 472.5}
{"bond": "C-H", "radicals_formed": "SN1CCC(c2c[c]ccc2)CC1 + [H] (hydrogen atom)", "bond_dissociation_enthalpy_kj_per_mol": 470.5}
{"bond": "C-H", "radicals_formed": "SN1CCC(c2[c]cccc2)CC1 + [H] (hydrogen atom)", "bond_dissociation_enthalpy_kj_per_mol": 468.6}
{"bond": "C-C", "radicals_formed": "SN1CC[CH]CC1 + [c]1ccccc1 (phenyl radical)", "bond_dissociation_enthalpy_kj_per_mol": 427.9}
{"bond": "C-H", "radicals_formed": "SN1C[CH]C(c2ccccc2)CC1 + [H] (hydrogen atom)", "bond_dissociation_enthalpy_kj_per_mol": 419.3}
{"bond": "C-H", "radicals_formed": "SN1[CH]CC(c2ccccc2)CC1 + [H] (hydrogen atom)", "bond_dissociation_enthalpy_kj_per_mol": 392.3}
{"bond": "C-H", "radicals_formed": "SN1CC[C](c2ccccc2)CC1 + [H] (hydrogen atom)", "bond_dissociation_enthalpy_kj_per_mol": 382.4}
{"bond": "S-H", "radicals_formed": "[S]N1CCC(c2ccccc2)CC1 + [H] (hydrogen atom)", "bond_dissociation_enthalpy_kj_per_mol": 294.8}
{"bond": "N-S", "radicals_formed": "[SH] (sulfanyl radical) + c1ccc(C2CC[N]CC2)cc1", "bond_dissociation_enthalpy_kj_per_mol": 265.3}